**Isomers, computed (isolated molecules, 298.15 K)**

C10H17N (±0.2 kcal/mol):

isomer	enthalpy above the lowest of these (kcal/mol)
C1C[C@H]2CC[C@@H]3NCC[C@]23C1	0.0
C1C[C@H]2CC[C@H]3NCC[C@]23C1	12.6
C1C[C@H]2CC[C@H]3NCC[C@@]23C1	11.3
C1C[C@H]2CC[C@@H]3NCC[C@@]23C1	49.9

C10H16O3 (±0.2 kcal/mol):

isomer	enthalpy above the lowest of these (kcal/mol)
CC(=O)[C@H]1C[C@@H](C(C)(C)C)C(=O)O1	0.0
CC(=O)[C@H]1C[C@H](C(C)(C)C)C(=O)O1	0.2

C14H18N3O2P (±0.9 kcal/mol):

isomer	enthalpy above the lowest of these (kcal/mol)
CCO/C(=N/OP(C)C)[C@@H]1C[C@](C#N)(CC#CC#N)C1	93.1
CP(C)[C@H]1CCO[C@@H]1C(=O)Nc1cccc2[nH]ncc12	0.0
C=C(n1cc(NN)c2ccc(C(=O)OC)cc21)P(C)C	27.8